# Reaction enthalpies from bond strengths, computed (isolated molecules, 298.15 K, bond dissociation enthalpies in kJ/mol, from a machine-learned potential, ±2 kJ/mol)

CSC(CO)C(=O)NCC(C)C + water, O -> OCO + CSCC(=O)NCC(C)C
Broken: C-C in CSC(CO)C(=O)NCC(C)C 326.0, O-H in water, O 496.4
Formed: C-O in OCO 412.8, C-H in CSCC(=O)NCC(C)C 375.5
ΔH = 822.4 - 788.3 = 34.1 kJ/mol